Calculated electron affinities of radicals (gas phase, 298.15 K, machine-learned potential, ±3 kJ/mol)

{"radical": "C=CC(CC(=O)O)OC(=O)[CH]OC(C)=O", "anion": "C=CC(CC(=O)O)OC(=O)[CH-]OC(C)=O", "electron_affinity_kj_per_mol": 204}
{"radical": "CCN1CCOC([S])C1", "anion": "CCN1CCOC([S-])C1", "electron_affinity_kj_per_mol": 218}
{"radical": "[CH2]C(=O)OCC(=O)OC(C=C)CC(=O)O", "anion": "C=CC(CC(=O)O)OC(=O)COC([CH2-])=O", "electron_affinity_kj_per_mol": 220}
{"radical": "[CH2]S(=O)(=O)c1cccc2ccc(C(N)=O)cc12", "anion": "[CH2-]S(=O)(=O)c1cccc2ccc(C(N)=O)cc12", "electron_affinity_kj_per_mol": 262}
{"radical": "CC(=O)[CH]OC(=O)C(O)[N+](=O)[O-]", "anion": "CC(=O)[CH-]OC(=O)C(O)[N+](=O)[O-]", "electron_affinity_kj_per_mol": 296}
{"radical": "[CH2]C(=O)COC(=O)C(O)[N+](=O)[O-]", "anion": "[CH2-]C(=O)COC(=O)C(O)[N+](=O)[O-]", "electron_affinity_kj_per_mol": 300}
{"radical": "CS(=O)(=O)c1cccc2ccc(C([NH])=O)cc12", "anion": "CS(=O)(=O)c1cccc2ccc(C([NH-])=O)cc12", "electron_affinity_kj_per_mol": 327}
{"radical": "C=CC(CC([O])=O)OC(=O)COC(C)=O", "anion": "C=CC(CC(=O)[O-])OC(=O)COC(C)=O", "electron_affinity_kj_per_mol": 374}
{"radical": "C=CC(CO)OP([O])(=O)O", "anion": "C=CC(CO)OP(=O)([O-])O", "electron_affinity_kj_per_mol": 457}